Calculated electron affinities of radicals (isolated molecules, 298.15 K, from a machine-learned potential, ±0.5 kcal/mol)

| radical | anion | electron affinity (kcal/mol) |
| --- | --- | --- |
| [C]#CCCCCCC(C)C | [C-]#CCCCCCC(C)C | 69.3 |
| [C]#CCCCCCC=O | [C-]#CCCCCCC=O | 70.2 |
| C#CCCCC[CH]C=O | C#CCCCC[CH-]C=O | 42.8 |
| [C]#CCCCCCCC | [C-]#CCCCCCCC | 66.9 |
| [C]#CCCCCCCc1ccccc1 | [C-]#CCCCCCCc1ccccc1 | 72.3 |
| [C]#CCCCCCCl | [C-]#CCCCCCCl | 72.5 |
| [C]#CCCCCCNC(C)=O | [C-]#CCCCCCNC(C)=O | 83.9 |
| C#CCCCCC[N]C(C)=O | C#CCCCCC[N-]C(C)=O | 65.2 |
| C#CCCCCCNC([CH2])=O | C#CCCCCCNC([CH2-])=O | 36.6 |